Electron affinities of radicals (calculated, gas phase, 298.15 K, ±0.02 eV):

radical	anion	electron affinity (eV)
N#CC1=CC=C(C(F)(F)F)[N]1	N#Cc1ccc(C(F)(F)F)[n-]1	3.803